**Computed geometry (isolated molecules, Å, at the energy minimum)**

38
C16H16N4OS
C 1.5940 3.1047 -1.1892
H 3.3723 1.9075 1.8580
C -0.8002 -0.2192 -1.3122
C 2.8631 2.2608 0.9700
H -1.1309 1.0399 2.7612
C -1.4637 -1.1490 -0.3212
C 0.6427 2.1232 2.1863
S -2.9963 -2.0637 -2.4233
N 3.6228 2.5315 -0.0905
C 0.0504 -0.2475 1.5034
C -2.4945 -2.0099 -0.7223
C 1.6916 -2.1188 -2.8970
C -1.6784 -2.0016 1.9316
H -0.5359 0.7302 -0.8506
C -2.7161 -2.8342 1.5310
H 0.2139 3.0614 2.5435
H -1.3514 -2.0022 2.9634
H 0.5298 -0.6982 2.3752
H 1.2864 1.7381 2.9797
C -3.1141 -2.8501 0.2049
C -0.4823 1.1345 1.8887
H -3.2030 -3.4819 2.2464
C 2.9754 2.9564 -1.1732
H 0.8261 -0.1426 0.7434
N 0.4374 -1.9844 -2.6279
H 1.0846 3.4434 -2.0819
O 2.4743 -1.1615 -2.4046
C -1.0426 -1.1636 1.0204
N 0.8383 2.8400 -0.1256
N 1.6155 -0.2848 -1.7216
H 3.5680 3.1787 -2.0502
H -4.2781 -2.3435 -2.1659
H -1.4909 -0.0116 -2.1299
C 1.4772 2.4169 0.9710
H -3.8968 -3.5207 -0.1211
H 2.1704 -2.8994 -3.4628
C 0.4367 -0.8172 -1.8894
H -1.0956 1.5384 1.0823

Structure: Sc1cccc(CCCc2cnccn2)c1Cc1ncon1

21
C8H7N5S
C -0.8822 -1.9661 -0.2165
C 3.2109 0.4702 1.2758
N 2.5881 2.5750 0.8807
H 5.0752 1.1794 2.0044
H -1.2511 1.3804 -0.6419
H -3.2798 2.1284 -1.5319
N 4.1652 1.3521 1.6153
H -4.0201 -1.7990 -1.4851
C -3.0553 -1.4669 -1.1262
S -3.9853 1.0083 -1.7140
H -0.1385 -2.6644 0.1383
C -2.7496 -0.1000 -1.1206
C -1.5143 0.3330 -0.6607
C -2.1243 -2.3904 -0.6760
N 3.7860 2.6230 1.3751
N 0.7010 -0.2641 0.2849
H 3.3046 -0.5925 1.3850
N 0.9283 0.9697 0.3031
H -2.3691 -3.4427 -0.6823
C -0.5870 -0.6081 -0.2099
C 2.1973 1.2748 0.8026

Structure: Sc1cccc(/N=N/c2c[nH]nn2)c1

42
C17H23NS
H -2.0401 -0.3411 0.2726
H 1.6507 4.5678 0.8107
H 0.2515 -1.4742 0.0934
H 2.4622 5.9821 2.6605
C 1.5097 3.2396 4.4083
H -2.9882 -2.9005 -1.4569
C 1.0417 2.4267 3.3690
C 2.0158 4.5049 4.1642
H 1.9064 -2.5861 -2.2020
C -2.1558 -0.3054 -1.8945
H 0.3874 -0.7076 -2.8560
H -1.7720 -2.5298 -0.2527
H 2.3676 5.1074 4.9899
C 0.6556 2.2037 0.8431
H -1.6418 -1.8973 -3.2259
N 0.1280 1.0442 0.8024
C 0.4860 -0.8034 -0.7361
C 0.3332 -3.8813 -1.4711
C 0.8335 -2.7346 -2.3450
C -1.9137 -2.7696 -1.3097
H 0.5661 -3.6826 -0.4217
H -3.2354 -0.4685 -1.9152
H 1.4680 2.8598 5.4206
C 1.6131 4.1997 1.8283
C 2.0698 4.9964 2.8623
H 1.5655 -0.6355 -0.7107
H -2.2554 1.2614 -0.4063
H 0.8162 2.7635 -0.0865
C -0.2401 0.5161 -0.4990
C 0.0938 -1.4223 -2.0781
H 0.6886 -3.0091 -3.3943
C -1.4264 -1.6167 -2.1884
H 0.0466 1.2253 -1.2915
H 0.8558 -4.8013 -1.7372
C -1.1722 -4.0634 -1.6294
H -1.3902 -4.3557 -2.6614
H 0.0986 0.4750 2.5892
C -1.7490 0.3067 -0.5573
H -1.5282 -4.8717 -0.9892
C 1.0941 2.9146 2.0474
S 0.4326 0.8528 3.8450
H -1.9296 0.4101 -2.6907

Structure: Sc1ccccc1/C=N/[C@@H]1CC[C@@H]2CCCC[C@@H]2C1

42
C17H23NS
H 1.5865 -0.4243 -0.9785
C 3.5223 0.4463 2.6000
C -2.9224 -1.2729 -3.2699
C 2.4627 2.7137 2.3809
C 2.5550 -0.1017 1.5559
C -0.2223 0.1593 0.0323
C 2.9059 1.6217 3.3508
H -1.7621 0.6061 -2.6200
C -1.5699 -1.3847 -1.0934
H -4.1184 -1.4416 -5.0362
H -1.3382 -2.0824 -0.2790
C -2.4494 -1.9445 -2.1237
H 0.1856 1.1101 2.6247
H 3.0335 1.3360 0.0698
H -1.7917 1.1376 1.1309
S -2.5552 0.3881 -3.6952
H 3.8122 -0.3408 3.2974
C 0.1221 1.8704 1.8423
H 1.0612 1.2242 -1.2897
H -0.2999 2.7619 2.3113
H 3.3520 3.1269 1.8954
H 3.0172 -0.9217 1.0015
H -0.9422 2.1685 -0.0114
H 3.6225 2.0323 4.0637
C -4.1251 -3.2765 -3.9332
H -2.4707 -3.7856 -1.0371
H -3.9445 -4.9738 -2.6178
H -0.1640 -0.6716 0.7502
N -1.0813 -0.2075 -1.0805
C 2.1238 0.9883 0.5726
C -3.6640 -3.9476 -2.8034
H -4.7708 -3.7778 -4.6403
C -2.8380 -3.2771 -1.9198
H 1.6839 -0.5228 2.0647
C -3.7580 -1.9607 -4.1579
H 4.4365 0.7805 2.0998
C -0.8043 1.3810 0.7348
C 1.5135 2.1963 1.2992
H 1.9890 3.5351 2.9232
C 1.1726 0.4698 -0.5056
H 2.0518 1.2701 3.9355
H 1.3830 2.9910 0.5556

Structure: Sc1ccccc1/C=N/[C@@H]1CC[C@H]2CCCC[C@H]2C1

29
C10H15N3S
H 1.1091 3.1462 -2.0323
H -1.2792 3.6805 -0.2272
H -0.5978 3.1378 -2.5011
N 0.4148 -1.6201 1.4998
H 1.6321 -4.7444 1.1135
H -1.6381 -0.4039 -0.5878
C 0.0940 2.9126 -1.6907
H -0.5866 0.5929 1.9613
C -0.2052 3.6857 -0.4173
H 0.5351 0.9040 -1.8231
N -0.0460 1.5129 -1.2673
N -1.2594 -0.5063 0.3401
C -0.6604 -2.7274 -0.3495
C 0.2972 1.4106 0.1703
C -0.8600 0.7596 0.9221
C 0.5300 2.8540 0.6328
C 0.0952 -3.8627 -0.1409
H 1.8386 -2.7083 2.5001
C -0.4739 -1.6228 0.5046
S -0.0372 -5.3054 -1.1343
C 1.0216 -3.8772 0.9111
H -1.3923 -2.6758 -1.1447
H -1.0164 -4.8563 -1.9255
H -1.7262 1.4224 0.8876
H 1.5938 3.0920 0.6097
C 1.1294 -2.7382 1.6826
H 1.1859 0.7946 0.3181
H 0.1718 3.0230 1.6478
H 0.1300 4.7198 -0.4600

Structure: Sc1ccnc(NC[C@@H]2CCCN2)c1

23
C8H9N5S
C 2.3019 -0.2594 2.6297
H -2.1348 0.2435 0.9181
H -0.6071 -2.0564 -1.8721
C 0.0758 0.0161 2.7714
H -2.0107 2.9631 -2.0089
H 0.0769 2.2013 -3.6328
C -1.4862 2.0257 -2.0358
H 1.4621 -1.4795 -0.9859
H -1.4130 -1.5590 -0.3672
N 1.2505 0.1518 3.3626
N -0.0149 0.3984 -2.5962
H -0.7893 0.3470 3.3320
N -0.1793 -0.4770 1.5532
C 2.1767 -0.7862 1.3676
C -0.6031 -1.3413 -1.0546
N -0.8337 -0.0266 -1.6129
S -2.9758 0.6888 -0.0346
C -1.7252 0.9289 -1.2325
H 3.0359 -1.1159 0.8021
N 0.6604 -1.4549 -0.3787
C -0.4183 1.6361 -2.8620
C 0.8755 -0.8894 0.8482
H 3.2757 -0.1553 3.0893

Structure: Sc1ccnn1CNc1ccncn1